# Computed geometry (gas phase, Å, at the energy minimum)

## N#C[C@](N)(CCO)CC(F)(F)F, C6H9F3N2O

Rotational constants (GHz): 1.542, 0.581, 0.544

21
C6H9F3N2O
H 0.21 0.23 2.27
C 1.04 0.44 -1.89
H 1.27 -0.97 -0.34
F -0.72 -2.59 0.91
C -0.47 -0.34 1.64
F 1.19 -2.03 1.72
N -2.27 -0.76 -1.34
C -1.44 -0.35 -0.64
H 1.68 0.68 0.15
O 0.77 1.83 -2.05
H 0.33 -0.16 -2.46
C -0.13 -1.80 1.81
H -1.48 -0.21 2.03
N -0.66 1.69 0.41
C 0.97 0.07 -0.43
H 2.05 0.21 -2.26
H 0.71 2.02 -2.99
H -1.62 1.84 0.69
H -0.50 2.17 -0.46
F -0.51 -2.22 3.02
C -0.41 0.26 0.23

## C=CCO[C@]1(C#N)CCCc2cnc(OCC(=O)OC)nc21, C15H17N3O4

Rotational constants (GHz): 0.369, 0.239, 0.195

39
C15H17N3O4
C 3.72 -1.13 -2.71
C -2.60 -1.57 1.68
H -3.04 -0.39 -1.55
H -0.25 4.35 -0.31
H -4.30 -1.23 0.40
C 3.37 -0.97 -0.41
C -2.51 -0.86 -0.72
C -0.33 -0.32 -1.72
H 2.98 0.93 0.49
C 1.49 -0.76 1.84
C -0.35 -1.57 2.84
C -0.47 2.18 -0.29
C -1.14 -1.23 1.74
H -0.80 -2.06 3.70
H -2.70 -2.65 1.49
N 0.30 -0.48 -2.68
C -1.00 3.57 -0.44
H -3.46 0.23 0.86
C -1.19 -0.11 -0.53
O -1.54 1.26 -0.43
H -3.07 -1.38 2.64
H 4.47 0.13 1.04
H 4.37 -1.99 -2.58
H 0.30 1.99 -1.04
O 3.06 -2.13 -0.35
N 0.86 -0.36 0.76
C 3.43 -0.02 0.77
H -0.00 2.07 0.69
O 3.73 -0.33 -1.52
C -3.32 -0.81 0.57
O 2.81 -0.57 1.92
H 4.08 -0.48 -3.50
H 2.71 -1.46 -2.92
H -3.01 3.13 -0.85
C -2.26 3.89 -0.72
H -2.56 4.93 -0.81
N 0.96 -1.35 2.91
C -0.46 -0.60 0.71
H -2.28 -1.89 -0.99